Relaxed molecules, calculated positions (Å). Atoms in the order of the SMILES, hydrogens last

**C=CC[C@H]1C(=O)OC[C@H]1C(=O)O**

Angles: C1–C2–C3 125°, C2–C3–C4 113°, C3–C4–C5 109°, C3–C4–C9 116°, C5–C4–C9 102°, C4–C5–O6 127°, C4–C5–O7 110°, O6–C5–O7 123°, C5–O7–C8 110°, O7–C8–C9 105°, C4–C9–C8 102°, C4–C9–C10 115°, C8–C9–C10 113°, C9–C10–O11 125°, C9–C10–O12 111°, O11–C10–O12 123°

22
C=CC[C@H]1C(=O)OC[C@H]1C(=O)O
C 0.943 2.655 -0.297
C 0.905 1.551 -1.039
C 1.243 0.179 -0.540
C 0.115 -0.839 -0.774
C 0.681 -2.241 -0.602
O 1.409 -2.819 -1.354
O 0.271 -2.771 0.573
C -0.516 -1.819 1.301
C -1.028 -0.835 0.256
C -1.350 0.512 0.841
O -0.878 0.961 1.852
O -2.243 1.175 0.087
H 1.200 2.617 0.753
H 0.715 3.622 -0.722
H 0.630 1.620 -2.087
H 1.508 0.221 0.518
H 2.117 -0.191 -1.082
H -0.251 -0.738 -1.794
H -1.309 -2.363 1.806
H 0.110 -1.319 2.038
H -1.926 -1.224 -0.222
H -2.347 2.049 0.487

**O=C(CC(F)(F)F)CC(F)(F)F**

Angles: O1–C2–C3 120°, O1–C2–C8 120°, C3–C2–C8 120°, C2–C3–C4 113°, C3–C4–F5 112°, C3–C4–F6 111°, C3–C4–F7 111°, F5–C4–F6 107°, F5–C4–F7 107°, F6–C4–F7 108°, C2–C8–C9 113°, C8–C9–F10 112°, C8–C9–F11 111°, C8–C9–F12 111°, F10–C9–F11 107°, F10–C9–F12 107°, F11–C9–F12 108°

16
O=C(CC(F)(F)F)CC(F)(F)F
O -1.447 0.627 -1.662
C -0.684 0.300 -0.788
C 0.528 -0.558 -1.117
C 0.476 -1.928 -0.487
F 0.606 -1.880 0.846
F 1.457 -2.701 -0.953
F -0.683 -2.542 -0.746
C -0.934 0.738 0.646
C 0.128 1.664 1.184
F 1.308 1.049 1.342
F 0.334 2.701 0.365
F -0.227 2.151 2.373
H 0.553 -0.689 -2.195
H 1.446 -0.079 -0.783
H -0.984 -0.123 1.311
H -1.879 1.271 0.664